# Computed enthalpies of homolysis (isolated molecules, 298.15 K, ±2 kJ/mol)

## C#CCNC(=O)OCF

bond: radicals formed; enthalpy of homolysis (kJ/mol)
C-C: [C]#C + [CH2]NC(=O)OCF; 487.1
C-N: C#C[CH2] + [NH]C(=O)OCF; 350.4
C-N: C#CC[NH] + O=[C]OCF; 428.0
C-O: C#CCN[C]=O + [O]CF; 396.3
C-O: C#CCNC([O])=O + [CH2]F; 398.7
C-F: C#CCNC(=O)O[CH2] + [F]; 484.5
C-H: [C]#CCNC(=O)OCF + [H]; 560.1
C-H: C#C[CH]NC(=O)OCF + [H]; 345.7
N-H: C#CC[N]C(=O)OCF + [H]; 459.4
C-H: C#CCNC(=O)O[CH]F + [H]; 426.7

## CCOc1ncccn1

C-C: [CH3] + [CH2]Oc1ncccn1; 376.0
C-O: [CH2]C + [O]c1ncccn1; 345.7
C-O: CC[O] + [c]1ncccn1; 450.3
C-H: [CH2]COc1ncccn1 + [H]; 429.8
C-H: C[CH]Oc1ncccn1 + [H]; 407.5
C-H: CCOc1n[c]ccn1 + [H]; 444.9
C-H: CCOc1nc[c]cn1 + [H]; 484.8

## CC(Br)C#N

C-C: [CH3] + N#C[CH]Br; 345.6
C-Br: C[CH]C#N + [Br]; 242.1
C-C: C[CH]Br + [C]#N; 476.0
C-H: [CH2]C(Br)C#N + [H]; 422.3
C-H: C[C](Br)C#N + [H]; 374.4